Electron affinities of radicals (computed, isolated molecules, 298.15 K, ±0.6 kcal/mol)

radical,anion,electron affinity (kcal/mol)
COC(=O)c1ccc2c(C[NH])c[nH]c2c1,COC(=O)c1ccc2c(C[NH-])c[nH]c2c1,25.0
[CH2]C(=O)Nc1c[nH]c2cc(C(=O)OC)ccc12,[CH2-]C(=O)Nc1c[nH]c2cc(C(=O)OC)ccc12,43.7
COC(=O)c1ccc2c(c1)[N]C=C2N(C)C,COC(=O)c1ccc2c(N(C)C)c[n-]c2c1,51.7
COC(=O)c1ccc2c([N]C(C)=O)c[nH]c2c1,COC(=O)c1ccc2c([N-]C(C)=O)c[nH]c2c1,58.4
COC(=O)c1ccc2c(c1)[N]C=C2C1CC1,COC(=O)c1ccc2c(C3CC3)c[n-]c2c1,61.0
COC(=O)c1ccc2c(c1)[N]C=C2C(C)C,COC(=O)c1ccc2c(C(C)C)c[n-]c2c1,62.7
COC(=O)c1ccc2c(c1)[N]C=C2C(C)(C)C,COC(=O)c1ccc2c(C(C)(C)C)c[n-]c2c1,63.3
COC(=O)c1ccc2c(c1)[N]C=C2CN,COC(=O)c1ccc2c(CN)c[n-]c2c1,65.9
COC(=O)c1ccc2c(c1)[N]C=C2NC(C)=O,COC(=O)c1ccc2c(NC(C)=O)c[n-]c2c1,66.2
COC(=O)c1ccc2c(C([NH])=O)c[nH]c2c1,COC(=O)c1ccc2c(C([NH-])=O)c[nH]c2c1,70.4
COC(=O)c1ccc2c(c1)[N]C=C2C(N)=O,COC(=O)c1ccc2c(C(N)=O)c[n-]c2c1,76.4
COC(=O)c1ccc2c(c1)[N]C=C2C=O,COC(=O)c1ccc2c(C=O)c[n-]c2c1,80.9